Computed bond dissociation enthalpy by substituent (isolated molecules, 298.15 K, ±1.8 kJ/mol)

substituent,molecule,product,bond dissociation enthalpy (kJ/mol)
hydroxy,NC(=O)CSCO,NC(=O)[CH]SCO + [H],358.4
aminomethyl,NCCSCC(N)=O,NCCS[CH]C(N)=O + [H],371.7
benzyl,NC(=O)CSCCc1ccccc1,NC(=O)[CH]SCCc1ccccc1 + [H],375.6
cyclopropyl,NC(=O)CSCC1CC1,NC(=O)[CH]SCC1CC1 + [H],376.5
bromo,NC(=O)CSCBr,NC(=O)[CH]SCBr + [H],376.7
dimethylamino,CN(C)CSCC(N)=O,CN(C)CS[CH]C(N)=O + [H],377.0
acetoxy,CC(=O)OCSCC(N)=O,CC(=O)OCS[CH]C(N)=O + [H],383.4
methylsulfonyl,CS(=O)(=O)CSCC(N)=O,CS(=O)(=O)CS[CH]C(N)=O + [H],390.8